# Calculated enthalpies of isomers (isolated molecules, 298.15 K)

## C10H14 (±0.02 eV)

isomer: enthalpy above the lowest of these (eV)
C=C/C=C/C=C/C=C/CC: 0.000
C#CCC1=C[C@H]1C(C)(C)C: 2.275

## C9H18Si (±0.009 eV)

C=CC/C=C(\C)[Si](C)(C)C: 0.000
C=CC/C=C(/C)[Si](C)(C)C: 0.040